## Acidities (computed, isolated molecules, 298.15 K, machine-learned potential, ±2 kJ/mol)

### C=CCN(C)C(=O)CCN

ion formed,atom,deprotonation enthalpy (kJ/mol)
C=CCN(C)C(=O)[CH-]CN,C,1546.3
C=CCN(C)C(=O)CC[NH-],N,1630.5

### C=CCN(C)C(=O)CCc1ccccc1

ion formed,atom,deprotonation enthalpy (kJ/mol)
C=CCN(C)C(=O)[CH-]Cc1ccccc1,C,1538.8

### C=CCN(C)C(=O)CF

ion formed,atom,deprotonation enthalpy (kJ/mol)
C=CCN(C)C(=O)[CH-]F,C,1557.6